# Conformers (calculated, gas phase, atoms numbered as in the SMILES, hydrogens last, from a machine-learned potential, ±0.4 kJ/mol)

## N[C@@]12C[C@@H](Cl)OC[C@@H]1C[C@@H](O)C(/C=N/O)(/C=N/O)C2

conformer: shape | ΔE (kJ/mol)
- 1: H20-N1-C2-C3 54°; C9-C10-O11-H31 68°; C10-C12-C13-N14 -126°; C13-N14-O15-H33 -179°; C10-C12-C16-N17 -23°; N1 on C2 equatorial; C19 on C2 axial; Cl5 on C4 equatorial; C9 on C8 equatorial; N1 on C2 axial; C3 on C2 equatorial; C7 on C8 axial; O11 on C10 equatorial; C13 on C12 equatorial; C16 on C12 axial; hydrogen bond O11-H···N17 2.00 Å | 0.0
- 2: H20-N1-C2-C3 -57°; C9-C10-O11-H31 -172°; C10-C12-C13-N14 5°; C13-N14-O15-H33 179°; C10-C12-C16-N17 137°; hydrogen bond O11-H···N14 2.08 Å | 7.4
- 3: H20-N1-C2-C3 58°; C9-C10-O11-H31 67°; C10-C12-C13-N14 -24°; C13-N14-O15-H33 -179°; C10-C12-C16-N17 -128°; hydrogen bond O11-H···N14 2.02 Å | 8.3
- 4: H20-N1-C2-C3 59°; C9-C10-O11-H31 70°; C10-C12-C13-N14 134°; C13-N14-O15-H33 177°; C10-C12-C16-N17 -22°; hydrogen bond O11-H···N17 2.03 Å | 9.9
- 5: H20-N1-C2-C3 -54°; C9-C10-O11-H31 69°; C10-C12-C13-N14 -11°; C13-N14-O15-H33 178°; C10-C12-C16-N17 128°; hydrogen bond O11-H···N14 2.08 Å | 12.6

## N[C@@]12C[C@@H](Cl)OC[C@H]1C[C@@H](O)C(/C=N/O)(/C=N/O)C2

- 1: H20-N1-C2-C3 77°; C9-C10-O11-H31 -169°; C10-C12-C13-N14 -173°; C13-N14-O15-H33 -177°; C10-C12-C16-N17 5°; N1 on C2 axial; C19 on C2 equatorial; Cl5 on C4 axial; C9 on C8 equatorial; N1 on C2 axial; C3 on C2 equatorial; C7 on C8 equatorial; O11 on C10 equatorial; C13 on C12 axial; C16 on C12 equatorial; hydrogen bond O11-H···N17 2.18 Å | 0.0
- 2: H20-N1-C2-C3 -55°; C9-C10-O11-H31 70°; C10-C12-C13-N14 -130°; C13-N14-O15-H33 -180°; C10-C12-C16-N17 -23°; N1 on C2 axial; C19 on C2 equatorial; Cl5 on C4 axial; C9 on C8 equatorial; N1 on C2 axial; C3 on C2 equatorial; C7 on C8 equatorial; O11 on C10 equatorial; C13 on C12 equatorial; C16 on C12 axial; hydrogen bond O11-H···N17 1.98 Å | 1.6
- 3: H20-N1-C2-C3 -160°; C9-C10-O11-H31 68°; C10-C12-C13-N14 -129°; C13-N14-O15-H33 -180°; C10-C12-C16-N17 -13°; N1 on C2 axial; C19 on C2 equatorial; Cl5 on C4 axial; C9 on C8 equatorial; N1 on C2 axial; C3 on C2 equatorial; C7 on C8 equatorial; O11 on C10 equatorial; C13 on C12 equatorial; C16 on C12 axial; hydrogen bond O11-H···N17 2.03 Å | 2.1
- 4: H20-N1-C2-C3 -56°; C9-C10-O11-H31 47°; C10-C12-C13-N14 -122°; C13-N14-O15-H33 178°; C10-C12-C16-N17 -131°; hydrogen bond O11-H···N1 1.85 Å | 6.6
- 5: H20-N1-C2-C3 -40°; C9-C10-O11-H31 -56°; C10-C12-C13-N14 -109°; C13-N14-O15-H33 178°; C10-C12-C16-N17 -160°; N1 on C2 axial; C19 on C2 equatorial; Cl5 on C4 axial; C9 on C8 equatorial; N1 on C2 axial; C3 on C2 equatorial; C7 on C8 equatorial; O11 on C10 equatorial; C13 on C12 equatorial; C16 on C12 axial | 11.7

## N[C@@]12C[C@@H](Cl)OC[C@H]1C[C@@H](O)[C@](/C=N\O)(/C=N/O)C2

- 1: H20-N1-C2-C3 78°; C9-C10-O11-H31 -171°; C10-C12-C13-N14 -176°; C13-N14-O15-H33 177°; C10-C12-C16-N17 13°; N1 on C2 axial; C19 on C2 equatorial; Cl5 on C4 axial; C9 on C8 equatorial; N1 on C2 axial; C3 on C2 equatorial; C7 on C8 equatorial; O11 on C10 equatorial; C13 on C12 axial; C16 on C12 equatorial; hydrogen bond O11-H···N17 2.11 Å | 0.0
- 2: H20-N1-C2-C3 58°; C9-C10-O11-H31 47°; C10-C12-C13-N14 179°; C13-N14-O15-H33 179°; C10-C12-C16-N17 17°; hydrogen bond O11-H···N1 1.87 Å | 10.8
- 3: H20-N1-C2-C3 69°; C9-C10-O11-H31 61°; C10-C12-C13-N14 -5°; C13-N14-O15-H33 -180°; C10-C12-C16-N17 -131°; N1 on C2 axial; C19 on C2 equatorial; Cl5 on C4 axial; C9 on C8 equatorial; N1 on C2 axial; C3 on C2 equatorial; C7 on C8 equatorial; O11 on C10 equatorial; C13 on C12 axial; C16 on C12 equatorial; hydrogen bond O11-H···O15 1.82 Å | 20.3
- 4: H20-N1-C2-C3 -153°; C9-C10-O11-H31 165°; C10-C12-C13-N14 -81°; C13-N14-O15-H33 -179°; C10-C12-C16-N17 -15°; N1 on C2 axial; C19 on C2 equatorial; Cl5 on C4 axial; C9 on C8 equatorial; N1 on C2 axial; C3 on C2 equatorial; C7 on C8 equatorial; O11 on C10 equatorial; C13 on C12 axial; C16 on C12 equatorial; hydrogen bond O11-H···O15 2.10 Å | 22.7